Isomers, computed (isolated molecules, 298.15 K, machine-learned potential, ±1.1 kJ/mol):

C6H8F2O2S

isomer: relative enthalpy (kJ/mol)
CSCOC(=O)/C=C/C(F)F: 0
CSCOC(=O)/C=C\C(F)F: 6

C12H15BO7

C[C@@H]1CC[C@](C(=O)O)(C(=O)Oc2cc(B(O)O)co2)C1: 0
C[C@@H]1CC[C@@](C(=O)O)(C(=O)Oc2cc(B(O)O)co2)C1: 11

C7H12O

C=CCC[C@@H](O)C=C: 0
C=C(C)[C@@H]1O[C@H]1CC: 18

C2H7PS

C[P@@H]SC: 0
CSCP: 59